Computed reaction energies (gas phase, 298.15 K, ±3 kJ/mol)

reaction: ΔH (kJ/mol)
C#CCOC(=O)C(N)C(F)(F)F + [H][H] (hydrogen) ⇌ C=CCOC(=O)C(N)C(F)(F)F: -182
C#CCOC(=O)C(N)C(F)(F)F + ClCl (chlorine) ⇌ C#CCOC(=O)C(N)(Cl)C(F)(F)F + Cl (hydrogen chloride): -113
C#CCOC(=O)C(N)C(F)(F)F + ClCl (chlorine) ⇌ C#CC(Cl)OC(=O)C(N)C(F)(F)F + Cl (hydrogen chloride): -107
C#CCOC(=O)C(N)C(F)(F)F + O (water) ⇌ C#CCO (hydroxymethylacetylene) + NC(C(=O)O)C(F)(F)F: 14